Enthalpies of isomers, computed (gas phase, 298.15 K, from a machine-learned potential, ±1 kJ/mol):

C16H32N3O2PS2

isomer: enthalpy above the lowest of these (kJ/mol)
- C[P@@](/C=C/[C@H]1C[C@@H](S(=O)(=O)C2CCCC2)SN1)CC(C)(C)CNN: 8
- C[P@@](/C=C/[C@@H]1C[C@H](S(=O)(=O)C2CCCC2)SN1)CC(C)(C)CNN: 0
- C[P@@](/C=C\[C@@H]1C[C@@H](S(=O)(=O)C2CCCC2)SN1)CC(C)(C)CNN: 7
- C[P@@](/C=C/[C@H]1C[C@H](S(=O)(=O)C2CCCC2)SN1)CC(C)(C)CNN: 17

C11H12O3

- O/C(=C/[C@@H]1CO1)COc1ccccc1: 17
- O/C(=C\[C@@H]1CO1)COc1ccccc1: 0

C12H13NO2

- COC/C=C\[C@@H](O)c1ccc(C#N)cc1: 5
- COC/C=C/[C@@H](O)c1ccc(C#N)cc1: 0